## Bond dissociation enthalpies, calculated (gas phase, 298.15 K, some bonds left out, ±2 kJ/mol)

### C=CC(CO)OC(C)=O

bond: radicals formed, bond dissociation enthalpy (kJ/mol)
C-C: C=C[CH]OC(C)=O + [CH2]O, 299.8
C-O: C=C[CH]CO + CC([O])=O, 319.9
C-H: C=C[C](CO)OC(C)=O + [H], 351.8
C-H: C=CC([CH]O)OC(C)=O + [H], 383.1
C-C: C=CC(CO)O[C]=O + [CH3], 392.8
C-O: [CH2]C(C=C)OC(C)=O + [OH], 400.1
C-H: [CH2]C(=O)OC(C=C)CO + [H], 413.8
C-O: C=CC([O])CO + C[C]=O, 415.0
C-C: [CH]=C + CC(=O)O[CH]CO, 417.5
O-H: C=CC(C[O])OC(C)=O + [H], 444.5
C-H: C=[C]C(CO)OC(C)=O + [H], 457.1
C-H: [CH]=CC(CO)OC(C)=O + [H], 468.6

### CC(=O)c1cc2ccc(N)cc2o1

C-C: [CH3] + Nc1ccc2cc([C]=O)oc2c1, 362.1
N-H: CC(=O)c1cc2ccc([NH])cc2o1 + [H], 373.6
C-H: [CH2]C(=O)c1cc2ccc(N)cc2o1 + [H], 401.8
C-N: CC(=O)c1cc2cc[c]cc2o1 + [NH2], 437.3
C-C: C[C]=O + Nc1ccc2c[c]oc2c1, 446.6
C-H: CC(=O)c1cc2[c]cc(N)cc2o1 + [H], 475.4
C-H: CC(=O)c1cc2c[c]c(N)cc2o1 + [H], 476.3
C-H: CC(=O)c1cc2ccc(N)[c]c2o1 + [H], 485.3
C-H: CC(=O)c1[c]c2ccc(N)cc2o1 + [H], 505.3

### NC(=O)CNC(=O)OC[N+](=O)[O-]

C-N: [CH2]OC(=O)NCC(N)=O + O=[N+][O-], 250.3
C-C: N[C]=O + [CH2]NC(=O)OC[N+](=O)[O-], 346.1
C-H: NC(=O)[CH]NC(=O)OC[N+](=O)[O-] + [H], 360.4
C-O: NC(=O)CNC([O])=O + [CH2][N+](=O)[O-], 372.8
C-N: [CH2]C(N)=O + [NH]C(=O)OC[N+](=O)[O-], 401.5
C-H: NC(=O)CNC(=O)O[CH][N+](=O)[O-] + [H], 414.4
C-O: NC(=O)CN[C]=O + [O]C[N+](=O)[O-], 417.8
C-N: [NH2] + O=[C]CNC(=O)OC[N+](=O)[O-], 427.5
C-N: [NH]CC(N)=O + O=[C]OC[N+](=O)[O-], 440.1
N-H: NC(=O)C[N]C(=O)OC[N+](=O)[O-] + [H], 459.7
N-H: [NH]C(=O)CNC(=O)OC[N+](=O)[O-] + [H], 475.7

### O=C(C=CC(O)CCO)C1CO1

C-C: O=C(C=C[CH]O)C1CO1 + [CH2]CO, 253.4
C-H: O=C(C=C[C](O)CCO)C1CO1 + [H], 304.7
C-O: O=C(C=C[CH]CCO)C1CO1 + [OH], 333.3
C-C: O=[C]C=CC(O)CCO + [CH]1CO1, 369.8
C-C: [CH2]C(O)C=CC(=O)C1CO1 + [CH2]O, 375.0
C-O: [CH2]CC(O)C=CC(=O)C1CO1 + [OH], 400.4
C-H: O=C(C=CC(O)C[CH]O)C1CO1 + [H], 402.4
C-H: O=C(C=CC(O)CCO)[C]1CO1 + [H], 409.5
C-C: [CH]=CC(=O)C1CO1 + O[CH]CCO, 412.0
C-C: O=[C]C1CO1 + [CH]=CC(O)CCO, 417.9
C-H: O=C(C=CC(O)[CH]CO)C1CO1 + [H], 425.4
C-H: O=C(C=CC(O)CCO)C1[CH]O1 + [H], 435.2
O-H: [O]CCC(O)C=CC(=O)C1CO1 + [H], 443.4
O-H: [O]C(C=CC(=O)C1CO1)CCO + [H], 449.7
C-H: O=C(C=[C]C(O)CCO)C1CO1 + [H], 452.4

### Cc1ccc2ccc(O)nc2c1

C-H: [CH2]c1ccc2ccc(O)nc2c1 + [H], 373.4
O-H: Cc1ccc2ccc([O])nc2c1 + [H], 405.7
C-C: [CH3] + Oc1ccc2cc[c]cc2n1, 433.9
C-H: Cc1c[c]c2ccc(O)nc2c1 + [H], 471.7
C-H: Cc1ccc2[c]cc(O)nc2c1 + [H], 472.5
C-H: Cc1[c]cc2ccc(O)nc2c1 + [H], 473.1
C-H: Cc1ccc2c[c]c(O)nc2c1 + [H], 480.3
C-H: Cc1[c]c2nc(O)ccc2cc1 + [H], 480.3
C-O: Cc1ccc2cc[c]nc2c1 + [OH], 480.7

### CC(=O)Oc1cocc1-c1ccccc1

C-O: C[C]=O + [O]c1cocc1-c1ccccc1, 298.5
C-C: [CH3] + O=[C]Oc1cocc1-c1ccccc1, 398.9
C-H: [CH2]C(=O)Oc1cocc1-c1ccccc1 + [H], 410.4
C-O: CC([O])=O + [c]1cocc1-c1ccccc1, 435.2
C-H: CC(=O)Oc1cocc1-c1c[c]ccc1 + [H], 470.9
C-H: CC(=O)Oc1cocc1-c1[c]cccc1 + [H], 471.5
C-H: CC(=O)Oc1cocc1-c1cc[c]cc1 + [H], 472.5
C-H: CC(=O)Oc1co[c]c1-c1ccccc1 + [H], 501.0
C-H: CC(=O)Oc1[c]occ1-c1ccccc1 + [H], 506.0
C-C: CC(=O)Oc1[c]coc1 + [c]1ccccc1, 526.8

### CC(=O)C(O)C=CCC#N

C-C: C[C]=O + N#CCC=C[CH]O, 282.5
C-H: CC(=O)[C](O)C=CCC#N + [H], 295.6
C-O: CC(=O)[CH]C=CCC#N + [OH], 339.7
C-H: CC(=O)C(O)C=C[CH]C#N + [H], 340.7
C-C: CC(=O)[CH]O + [CH]=CCC#N, 353.9
C-C: [CH3] + N#CCC=CC(O)[C]=O, 370.9
C-C: [CH]=CC(O)C(C)=O + [CH2]C#N, 399.1
C-H: [CH2]C(=O)C(O)C=CCC#N + [H], 408.7
C-C: [CH2]C=CC(O)C(C)=O + [C]#N, 445.5
O-H: CC(=O)C([O])C=CCC#N + [H], 455.9
C-H: CC(=O)C(O)[C]=CCC#N + [H], 464.2
C-H: CC(=O)C(O)C=[C]CC#N + [H], 468.5